**Isomers of C15H18N4O4S, calculated (gas phase, 298.15 K, machine-learned potential, ±1.4 kJ/mol)**

{"isomer": "O=C(C[C@@H]1C[C@H](C#COC(=O)[C@H]2CCCCN2)S1)Oc1nnc[nH]1", "enthalpy_above_the_lowest_of_these_kj_per_mol": 0}
{"isomer": "O=C(C[C@@H]1C[C@@H](C#COC(=O)[C@H]2CCCCN2)S1)Oc1nnc[nH]1", "enthalpy_above_the_lowest_of_these_kj_per_mol": 17}
{"isomer": "O=C(C[C@@H]1C[C@@H](C#COC(=O)[C@@H]2CCCCN2)S1)Oc1nnc[nH]1", "enthalpy_above_the_lowest_of_these_kj_per_mol": 19}
{"isomer": "O=C(C[C@@H]1C[C@H](C#COC(=O)[C@@H]2CCCCN2)S1)Oc1nnc[nH]1", "enthalpy_above_the_lowest_of_these_kj_per_mol": 28}